**Reaction enthalpies from bond strengths (calculated, gas phase, 298.15 K, bond dissociation enthalpies in kcal/mol, ±0.5 kcal/mol)**

NCCCCN[N+](=O)[O-] + OO (hydrogen peroxide) -> NCCCO + O=[N+]([O-])NCO: ΔH -52.2 kcal/mol
  broken: C-C in NCCCCN[N+](=O)[O-] 88.0, O-O in OO (hydrogen peroxide) 50.1
  formed: C-O in NCCCO 97.0, C-O in O=[N+]([O-])NCO 93.3

O=C(O)CCCCCO + [H][H] (hydrogen) -> O (water) + CCCCCC(=O)O: ΔH -21.6 kcal/mol
  broken: O-C in O=C(O)CCCCCO 94.2, H-H in [H][H] (hydrogen) 104.1
  formed: O-H in O (water) 118.6, C-H in CCCCCC(=O)O 101.3